Effects of one substituent, computed (gas phase, 298.15 K, machine-learned potential, ±1.8 kJ/mol)

Bond dissociation enthalpy:

{"substituent": "vinyl", "molecule": "C=CCNC(=O)NCBr", "product": "[CH2]C=C + [NH]C(=O)NCBr", "bond_dissociation_enthalpy_kj_per_mol": 324.6}
{"substituent": "ethynyl", "molecule": "C#CCNC(=O)NCBr", "product": "C#C[CH2] + [NH]C(=O)NCBr", "bond_dissociation_enthalpy_kj_per_mol": 329.6}
{"substituent": "phenyl", "molecule": "O=C(NCBr)NCc1ccccc1", "product": "[NH]C(=O)NCBr + [CH2]c1ccccc1", "bond_dissociation_enthalpy_kj_per_mol": 335.4}
{"substituent": "cyano", "molecule": "N#CCNC(=O)NCBr", "product": "[CH2]C#N + [NH]C(=O)NCBr", "bond_dissociation_enthalpy_kj_per_mol": 340.3}
{"substituent": "methylthio", "molecule": "CSCNC(=O)NCBr", "product": "[CH2]SC + [NH]C(=O)NCBr", "bond_dissociation_enthalpy_kj_per_mol": 360.1}
{"substituent": "formyl", "molecule": "O=CCNC(=O)NCBr", "product": "[CH2]C=O + [NH]C(=O)NCBr", "bond_dissociation_enthalpy_kj_per_mol": 360.5}
{"substituent": "mercapto", "molecule": "O=C(NCS)NCBr", "product": "[NH]C(=O)NCBr + [CH2]S", "bond_dissociation_enthalpy_kj_per_mol": 364.7}
{"substituent": "carboxy", "molecule": "O=C(O)CNC(=O)NCBr", "product": "[CH2]C(=O)O + [NH]C(=O)NCBr", "bond_dissociation_enthalpy_kj_per_mol": 368.0}
{"substituent": "acetyl", "molecule": "CC(=O)CNC(=O)NCBr", "product": "[CH2]C(C)=O + [NH]C(=O)NCBr", "bond_dissociation_enthalpy_kj_per_mol": 369.5}
{"substituent": "methoxycarbonyl", "molecule": "COC(=O)CNC(=O)NCBr", "product": "[CH2]C(=O)OC + [NH]C(=O)NCBr", "bond_dissociation_enthalpy_kj_per_mol": 372.0}
{"substituent": "dimethylamino", "molecule": "CN(C)CNC(=O)NCBr", "product": "[CH2]N(C)C + [NH]C(=O)NCBr", "bond_dissociation_enthalpy_kj_per_mol": 373.0}
{"substituent": "amino", "molecule": "NCNC(=O)NCBr", "product": "[CH2]N + [NH]C(=O)NCBr", "bond_dissociation_enthalpy_kj_per_mol": 373.8}
{"substituent": "cyclopropyl", "molecule": "O=C(NCBr)NCC1CC1", "product": "[NH]C(=O)NCBr + [CH2]C1CC1", "bond_dissociation_enthalpy_kj_per_mol": 378.0}
{"substituent": "carbamoyl", "molecule": "NC(=O)CNC(=O)NCBr", "product": "[CH2]C(N)=O + [NH]C(=O)NCBr", "bond_dissociation_enthalpy_kj_per_mol": 378.1}
{"substituent": "chloro", "molecule": "O=C(NCCl)NCBr", "product": "[NH]C(=O)NCBr + [CH2]Cl", "bond_dissociation_enthalpy_kj_per_mol": 380.6}
{"substituent": "H", "molecule": "CNC(=O)NCBr", "product": "[CH3] + [NH]C(=O)NCBr", "bond_dissociation_enthalpy_kj_per_mol": 381.6}
{"substituent": "acetamido", "molecule": "CC(=O)NCNC(=O)NCBr", "product": "[CH2]NC(C)=O + [NH]C(=O)NCBr", "bond_dissociation_enthalpy_kj_per_mol": 382.1}
{"substituent": "methyl", "molecule": "CCNC(=O)NCBr", "product": "[CH2]C + [NH]C(=O)NCBr", "bond_dissociation_enthalpy_kj_per_mol": 386.4}
{"substituent": "bromo", "molecule": "O=C(NCBr)NCBr", "product": "[NH]C(=O)NCBr + [CH2]Br", "bond_dissociation_enthalpy_kj_per_mol": 387.3}
{"substituent": "ethyl", "molecule": "CCCNC(=O)NCBr", "product": "[CH2]CC + [NH]C(=O)NCBr", "bond_dissociation_enthalpy_kj_per_mol": 389.2}
{"substituent": "trifluoromethyl", "molecule": "O=C(NCBr)NCC(F)(F)F", "product": "[NH]C(=O)NCBr + [CH2]C(F)(F)F", "bond_dissociation_enthalpy_kj_per_mol": 389.8}
{"substituent": "methoxy", "molecule": "COCNC(=O)NCBr", "product": "[CH2]OC + [NH]C(=O)NCBr", "bond_dissociation_enthalpy_kj_per_mol": 389.8}
{"substituent": "nitro", "molecule": "O=C(NCBr)NC[N+](=O)[O-]", "product": "[NH]C(=O)NCBr + [CH2][N+](=O)[O-]", "bond_dissociation_enthalpy_kj_per_mol": 391.7}
{"substituent": "isopropyl", "molecule": "CC(C)CNC(=O)NCBr", "product": "[CH2]C(C)C + [NH]C(=O)NCBr", "bond_dissociation_enthalpy_kj_per_mol": 391.9}
{"substituent": "hydroxymethyl", "molecule": "O=C(NCBr)NCCO", "product": "[NH]C(=O)NCBr + [CH2]CO", "bond_dissociation_enthalpy_kj_per_mol": 394.0}
{"substituent": "tert-butyl", "molecule": "CC(C)(C)CNC(=O)NCBr", "product": "[CH2]C(C)(C)C + [NH]C(=O)NCBr", "bond_dissociation_enthalpy_kj_per_mol": 394.1}
{"substituent": "aminomethyl", "molecule": "NCCNC(=O)NCBr", "product": "[CH2]CN + [NH]C(=O)NCBr", "bond_dissociation_enthalpy_kj_per_mol": 394.5}
{"substituent": "hydroxy", "molecule": "O=C(NCO)NCBr", "product": "[NH]C(=O)NCBr + [CH2]O", "bond_dissociation_enthalpy_kj_per_mol": 396.8}
{"substituent": "benzyl", "molecule": "O=C(NCBr)NCCc1ccccc1", "product": "[NH]C(=O)NCBr + [CH2]Cc1ccccc1", "bond_dissociation_enthalpy_kj_per_mol": 397.2}
{"substituent": "acetoxy", "molecule": "CC(=O)OCNC(=O)NCBr", "product": "[CH2]OC(C)=O + [NH]C(=O)NCBr", "bond_dissociation_enthalpy_kj_per_mol": 403.3}
{"substituent": "methylsulfonyl", "molecule": "CS(=O)(=O)CNC(=O)NCBr", "product": "[CH2]S(C)(=O)=O + [NH]C(=O)NCBr", "bond_dissociation_enthalpy_kj_per_mol": 403.6}
{"substituent": "fluoro", "molecule": "O=C(NCF)NCBr", "product": "[NH]C(=O)NCBr + [CH2]F", "bond_dissociation_enthalpy_kj_per_mol": 407.5}

Deprotonation enthalpy:

{"substituent": "nitro", "molecule": "NCNS(=O)(=O)c1cccc([N+](=O)[O-])c1", "product": "NC[N-]S(=O)(=O)c1cccc([N+](=O)[O-])c1", "deprotonation_enthalpy_kj_per_mol": 1388.9}
{"substituent": "cyano", "molecule": "N#Cc1cccc(S(=O)(=O)NCN)c1", "product": "N#Cc1cccc(S(=O)(=O)[N-]CN)c1", "deprotonation_enthalpy_kj_per_mol": 1391.1}
{"substituent": "methylsulfonyl", "molecule": "CS(=O)(=O)c1cccc(S(=O)(=O)NCN)c1", "product": "CS(=O)(=O)c1cccc(S(=O)(=O)[N-]CN)c1", "deprotonation_enthalpy_kj_per_mol": 1393.1}
{"substituent": "formyl", "molecule": "NCNS(=O)(=O)c1cccc(C=O)c1", "product": "NC[N-]S(=O)(=O)c1cccc(C=O)c1", "deprotonation_enthalpy_kj_per_mol": 1398.9}
{"substituent": "trifluoromethyl", "molecule": "NCNS(=O)(=O)c1cccc(C(F)(F)F)c1", "product": "NC[N-]S(=O)(=O)c1cccc(C(F)(F)F)c1", "deprotonation_enthalpy_kj_per_mol": 1400.2}
{"substituent": "acetyl", "molecule": "CC(=O)c1cccc(S(=O)(=O)NCN)c1", "product": "CC(=O)c1cccc(S(=O)(=O)[N-]CN)c1", "deprotonation_enthalpy_kj_per_mol": 1403.7}
{"substituent": "carbamoyl", "molecule": "NCNS(=O)(=O)c1cccc(C(N)=O)c1", "product": "NC[N-]S(=O)(=O)c1cccc(C(N)=O)c1", "deprotonation_enthalpy_kj_per_mol": 1404.6}
{"substituent": "acetamido", "molecule": "CC(=O)Nc1cccc(S(=O)(=O)NCN)c1", "product": "CC(=O)Nc1cccc(S(=O)(=O)[N-]CN)c1", "deprotonation_enthalpy_kj_per_mol": 1407.0}
{"substituent": "carboxy", "molecule": "NCNS(=O)(=O)c1cccc(C(=O)O)c1", "product": "NC[N-]S(=O)(=O)c1cccc(C(=O)O)c1", "deprotonation_enthalpy_kj_per_mol": 1407.3}
{"substituent": "bromo", "molecule": "NCNS(=O)(=O)c1cccc(Br)c1", "product": "NC[N-]S(=O)(=O)c1cccc(Br)c1", "deprotonation_enthalpy_kj_per_mol": 1407.7}
{"substituent": "chloro", "molecule": "NCNS(=O)(=O)c1cccc(Cl)c1", "product": "NC[N-]S(=O)(=O)c1cccc(Cl)c1", "deprotonation_enthalpy_kj_per_mol": 1408.8}
{"substituent": "methoxycarbonyl", "molecule": "COC(=O)c1cccc(S(=O)(=O)NCN)c1", "product": "COC(=O)c1cccc(S(=O)(=O)[N-]CN)c1", "deprotonation_enthalpy_kj_per_mol": 1411.5}
{"substituent": "fluoro", "molecule": "NCNS(=O)(=O)c1cccc(F)c1", "product": "NC[N-]S(=O)(=O)c1cccc(F)c1", "deprotonation_enthalpy_kj_per_mol": 1412.2}
{"substituent": "hydroxymethyl", "molecule": "NCNS(=O)(=O)c1cccc(CO)c1", "product": "NC[N-]S(=O)(=O)c1cccc(CO)c1", "deprotonation_enthalpy_kj_per_mol": 1414.0}
{"substituent": "mercapto", "molecule": "NCNS(=O)(=O)c1cccc(S)c1", "product": "NC[N-]S(=O)(=O)c1cccc(S)c1", "deprotonation_enthalpy_kj_per_mol": 1414.2}
{"substituent": "ethynyl", "molecule": "C#Cc1cccc(S(=O)(=O)NCN)c1", "product": "C#Cc1cccc(S(=O)(=O)[N-]CN)c1", "deprotonation_enthalpy_kj_per_mol": 1414.5}
{"substituent": "methylthio", "molecule": "CSc1cccc(S(=O)(=O)NCN)c1", "product": "CSc1cccc(S(=O)(=O)[N-]CN)c1", "deprotonation_enthalpy_kj_per_mol": 1418.5}
{"substituent": "hydroxy", "molecule": "NCNS(=O)(=O)c1cccc(O)c1", "product": "NC[N-]S(=O)(=O)c1cccc(O)c1", "deprotonation_enthalpy_kj_per_mol": 1419.7}
{"substituent": "phenyl", "molecule": "NCNS(=O)(=O)c1cccc(-c2ccccc2)c1", "product": "NC[N-]S(=O)(=O)c1cccc(-c2ccccc2)c1", "deprotonation_enthalpy_kj_per_mol": 1420.9}
{"substituent": "aminomethyl", "molecule": "NCNS(=O)(=O)c1cccc(CN)c1", "product": "NC[N-]S(=O)(=O)c1cccc(CN)c1", "deprotonation_enthalpy_kj_per_mol": 1420.9}
{"substituent": "vinyl", "molecule": "C=Cc1cccc(S(=O)(=O)NCN)c1", "product": "C=Cc1cccc(S(=O)(=O)[N-]CN)c1", "deprotonation_enthalpy_kj_per_mol": 1421.6}
{"substituent": "acetoxy", "molecule": "CC(=O)Oc1cccc(S(=O)(=O)NCN)c1", "product": "CC(=O)Oc1cccc(S(=O)(=O)[N-]CN)c1", "deprotonation_enthalpy_kj_per_mol": 1422.2}
{"substituent": "methoxy", "molecule": "COc1cccc(S(=O)(=O)NCN)c1", "product": "COc1cccc(S(=O)(=O)[N-]CN)c1", "deprotonation_enthalpy_kj_per_mol": 1424.4}
{"substituent": "methyl", "molecule": "Cc1cccc(S(=O)(=O)NCN)c1", "product": "Cc1cccc(S(=O)(=O)[N-]CN)c1", "deprotonation_enthalpy_kj_per_mol": 1426.2}
{"substituent": "H", "molecule": "NCNS(=O)(=O)c1ccccc1", "product": "NC[N-]S(=O)(=O)c1ccccc1", "deprotonation_enthalpy_kj_per_mol": 1426.6}
{"substituent": "isopropyl", "molecule": "CC(C)c1cccc(S(=O)(=O)NCN)c1", "product": "CC(C)c1cccc(S(=O)(=O)[N-]CN)c1", "deprotonation_enthalpy_kj_per_mol": 1427.0}
{"substituent": "tert-butyl", "molecule": "CC(C)(C)c1cccc(S(=O)(=O)NCN)c1", "product": "CC(C)(C)c1cccc(S(=O)(=O)[N-]CN)c1", "deprotonation_enthalpy_kj_per_mol": 1427.1}
{"substituent": "cyclopropyl", "molecule": "NCNS(=O)(=O)c1cccc(C2CC2)c1", "product": "NC[N-]S(=O)(=O)c1cccc(C2CC2)c1", "deprotonation_enthalpy_kj_per_mol": 1427.7}
{"substituent": "ethyl", "molecule": "CCc1cccc(S(=O)(=O)NCN)c1", "product": "CCc1cccc(S(=O)(=O)[N-]CN)c1", "deprotonation_enthalpy_kj_per_mol": 1427.8}
{"substituent": "amino", "molecule": "NCNS(=O)(=O)c1cccc(N)c1", "product": "NC[N-]S(=O)(=O)c1cccc(N)c1", "deprotonation_enthalpy_kj_per_mol": 1429.5}
{"substituent": "dimethylamino", "molecule": "CN(C)c1cccc(S(=O)(=O)NCN)c1", "product": "CN(C)c1cccc(S(=O)(=O)[N-]CN)c1", "deprotonation_enthalpy_kj_per_mol": 1432.5}

Proton affinity:

{"substituent": "cyano", "molecule": "N#CNCC(=O)O", "product": "N#CNCC(=O)[OH2+]", "proton_affinity_kj_per_mol": 693.6}
{"substituent": "trifluoromethyl", "molecule": "O=C(O)CNC(F)(F)F", "product": "O=C([OH2+])CNC(F)(F)F", "proton_affinity_kj_per_mol": 708.4}
{"substituent": "trifluoromethoxy", "molecule": "O=C(O)CNOC(F)(F)F", "product": "O=C([OH2+])CNOC(F)(F)F", "proton_affinity_kj_per_mol": 712.7}
{"substituent": "fluoro", "molecule": "O=C(O)CNF", "product": "O=C([OH2+])CNF", "proton_affinity_kj_per_mol": 713.3}
{"substituent": "ethynyl", "molecule": "C#CNCC(=O)O", "product": "C#CNCC(=O)[OH2+]", "proton_affinity_kj_per_mol": 726.7}
{"substituent": "difluoromethyl", "molecule": "O=C(O)CNC(F)F", "product": "O=C([OH2+])CNC(F)F", "proton_affinity_kj_per_mol": 728.3}
{"substituent": "cyanomethyl", "molecule": "N#CCNCC(=O)O", "product": "N#CCNCC(=O)[OH2+]", "proton_affinity_kj_per_mol": 734.4}
{"substituent": "hydroxy", "molecule": "O=C(O)CNO", "product": "O=C([OH2+])CNO", "proton_affinity_kj_per_mol": 747.1}